Computed conformers (isolated molecules, atoms numbered as in the SMILES, hydrogens last, ±0.1 kcal/mol)

CP(C)[C@@]12CCCC[C@@H]1O[C@H](CC[C@H](CO)c1cnccn1)CC2:

conformer,shape,energy above the lowest (kcal/mol)
1,C1-P2-C4-C5 39°; O10-C11-C12-C13 61°; C11-C12-C13-C14 -123°; C12-C13-C14-C15 62°; C13-C14-C15-O16 57°; hydrogen bond O16-H···O10 1.93 Å,0.00
2,C1-P2-C4-C5 -71°; O10-C11-C12-C13 -65°; C11-C12-C13-C14 176°; C12-C13-C14-C15 -171°; C13-C14-C15-O16 -53°; hydrogen bond O16-H···N22 2.06 Å,0.95
3,C1-P2-C4-C5 37°; O10-C11-C12-C13 60°; C11-C12-C13-C14 179°; C12-C13-C14-C15 -171°; C13-C14-C15-O16 -54°; hydrogen bond O16-H···N22 2.05 Å,1.05
4,C1-P2-C4-C5 38°; O10-C11-C12-C13 58°; C11-C12-C13-C14 -173°; C12-C13-C14-C15 -63°; C13-C14-C15-O16 -179°; hydrogen bond O16-H···N22 2.16 Å,1.90
5,C1-P2-C4-C5 -79°; O10-C11-C12-C13 69°; C11-C12-C13-C14 -61°; C12-C13-C14-C15 -63°; C13-C14-C15-O16 63°; hydrogen bond O16-H···O10 1.88 Å,2.61

CO/C=C/C=N/Cl:

conformer,shape,energy above the lowest (kcal/mol)
1,C1-O2-C3-C4 0°; C3-C4-C5-N6 -180°,0.00
2,C1-O2-C3-C4 177°; C3-C4-C5-N6 -180°,2.27
3,C1-O2-C3-C4 0°; C3-C4-C5-N6 2°,3.01
4,C1-O2-C3-C4 -178°; C3-C4-C5-N6 -1°,4.62

CO/C=C\C=N\Cl:

conformer,shape,energy above the lowest (kcal/mol)
1,C1-O2-C3-C4 -175°; C3-C4-C5-N6 180°,0.00
2,C1-O2-C3-C4 0°; C3-C4-C5-N6 180°,2.72
3,C1-O2-C3-C4 179°; C3-C4-C5-N6 0°,3.83
4,C1-O2-C3-C4 15°; C3-C4-C5-N6 35°,4.91